Calculated vibrations (gas phase, harmonic):

C1CC[C@H]2N[C@H]3CCC[C@@H]3[C@@H]2C1, C11H19N:

Vibrational wavenumbers, cm⁻¹: 101, 111, 154, 188, 253, 293, 347, 369, 383, 432, 462, 504, 575, 599, 633, 709, 760, 792, 821, 842, 872, 875, 892, 924, 942, 949, 966, 974, 994, 1022, 1068, 1079, 1095, 1112, 1122, 1141, 1168, 1179, 1193, 1196, 1210, 1236, 1260, 1263, 1268, 1281, 1288, 1311, 1316, 1327, 1340, 1350, 1355, 1373, 1381, 1383, 1406, 1410, 1413, 1431, 1459, 1491, 1492, 1492, 1500, 1508, 1509, 1522, 2886, 2895, 3004, 3021, 3022, 3024, 3028, 3033, 3050, 3056, 3068, 3071, 3074, 3077, 3085, 3095, 3106, 3121, 3506
Zero-point energy: 7.866 eV
Entropy at 298.15 K (vibrations below 60 cm^-1 counted as 60): 405.2 J/(mol K)
Rotational constants (GHz): 2.076, 0.641, 0.520

C1CC[C@H]2N[C@H]3CCCC[C@H]3[C@@H]2C1, C12H21N:

Vibrational wavenumbers, cm⁻¹: 69, 111, 144, 188, 225, 292, 321, 342, 362, 388, 416, 440, 463, 499, 506, 569, 604, 631, 780, 794, 810, 840, 852, 862, 876, 898, 919, 930, 951, 959, 992, 1030, 1034, 1063, 1068, 1077, 1083, 1112, 1118, 1122, 1146, 1153, 1168, 1190, 1219, 1236, 1240, 1258, 1278, 1285, 1301, 1306, 1333, 1340, 1348, 1353, 1368, 1370, 1373, 1380, 1381, 1385, 1396, 1399, 1416, 1428, 1444, 1488, 1490, 1492, 1493, 1495, 1497, 1507, 1508, 2923, 2990, 3004, 3012, 3014, 3017, 3018, 3022, 3023, 3026, 3030, 3037, 3059, 3067, 3074, 3074, 3075, 3076, 3082, 3084, 3558
Zero-point energy: 8.646 eV
Entropy at 298.15 K (vibrations below 60 cm^-1 counted as 60): 424.8 J/(mol K)
Rotational constants (GHz): 1.527, 0.579, 0.480

C1CC[C@H]2N[C@H]3CCCC[C@@H]3[C@@H]2C1, C12H21N:

Vibrational wavenumbers, cm⁻¹: 84, 102, 173, 207, 231, 303, 306, 338, 359, 363, 415, 443, 462, 486, 516, 569, 619, 697, 771, 803, 834, 843, 846, 855, 884, 897, 916, 949, 955, 963, 964, 1038, 1058, 1072, 1079, 1086, 1088, 1101, 1115, 1151, 1162, 1178, 1182, 1204, 1224, 1237, 1246, 1255, 1277, 1292, 1302, 1314, 1324, 1342, 1344, 1359, 1370, 1373, 1373, 1377, 1379, 1383, 1385, 1403, 1408, 1449, 1455, 1490, 1491, 1492, 1493, 1497, 1501, 1508, 1509, 2973, 2984, 2986, 3003, 3019, 3020, 3020, 3021, 3021, 3024, 3026, 3027, 3068, 3071, 3075, 3076, 3080, 3080, 3086, 3087, 3452
Zero-point energy: 8.662 eV
Entropy at 298.15 K (vibrations below 60 cm^-1 counted as 60): 421.7 J/(mol K)
Rotational constants (GHz): 1.761, 0.523, 0.426

C1CC[C@H]2N[C@H]3CCCN[C@H]3[C@H]2C1, C11H20N2:

Vibrational wavenumbers, cm⁻¹: 66, 112, 156, 168, 197, 272, 303, 317, 368, 393, 411, 461, 478, 499, 581, 615, 644, 732, 767, 784, 798, 828, 842, 873, 876, 889, 920, 927, 959, 978, 1008, 1033, 1055, 1064, 1072, 1092, 1096, 1113, 1129, 1143, 1157, 1170, 1187, 1198, 1221, 1254, 1261, 1274, 1297, 1301, 1311, 1331, 1339, 1348, 1360, 1362, 1368, 1377, 1383, 1391, 1399, 1404, 1418, 1420, 1443, 1473, 1481, 1485, 1488, 1492, 1502, 1503, 1520, 2921, 2930, 2936, 2972, 3007, 3018, 3036, 3038, 3043, 3053, 3056, 3060, 3072, 3080, 3086, 3096, 3102, 3115, 3526, 3542
Zero-point energy: 8.346 eV
Entropy at 298.15 K (vibrations below 60 cm^-1 counted as 60): 424.4 J/(mol K)
Rotational constants (GHz): 1.700, 0.569, 0.514

C1CC[C@H]2N[C@H]3CCCN[C@H]3[C@@H]2C1, C11H20N2:

Vibrational wavenumbers, cm⁻¹: 43, 102, 154, 187, 218, 235, 305, 333, 355, 408, 424, 453, 486, 512, 543, 587, 639, 652, 768, 793, 811, 848, 863, 874, 891, 900, 913, 936, 961, 973, 974, 1059, 1061, 1076, 1078, 1099, 1111, 1130, 1134, 1143, 1156, 1171, 1180, 1199, 1231, 1238, 1258, 1263, 1286, 1295, 1317, 1328, 1336, 1343, 1348, 1360, 1368, 1374, 1377, 1382, 1391, 1393, 1414, 1427, 1446, 1491, 1492, 1494, 1498, 1500, 1505, 1508, 1512, 2896, 2945, 2993, 3018, 3021, 3024, 3028, 3028, 3032, 3041, 3043, 3073, 3076, 3078, 3081, 3085, 3087, 3101, 3512, 3522
Zero-point energy: 8.344 eV
Entropy at 298.15 K (vibrations below 60 cm^-1 counted as 60): 426.4 J/(mol K)
Rotational constants (GHz): 1.817, 0.525, 0.434

C1CC[C@H]2N[C@H]3CNN[C@@H]3[C@@H]2C1, C9H17N3:

Vibrational wavenumbers, cm⁻¹: 105, 118, 184, 208, 256, 300, 342, 362, 378, 438, 461, 503, 570, 636, 680, 722, 781, 788, 831, 838, 862, 887, 916, 934, 950, 960, 979, 1001, 1052, 1059, 1080, 1096, 1109, 1119, 1141, 1166, 1192, 1195, 1209, 1219, 1241, 1245, 1273, 1291, 1312, 1319, 1340, 1348, 1356, 1365, 1373, 1376, 1379, 1384, 1414, 1442, 1456, 1463, 1482, 1493, 1494, 1501, 1510, 1527, 2982, 2993, 3005, 3016, 3022, 3026, 3027, 3030, 3032, 3078, 3081, 3085, 3090, 3118, 3460, 3472, 3543
Zero-point energy: 7.258 eV
Entropy at 298.15 K (vibrations below 60 cm^-1 counted as 60): 400.6 J/(mol K)
Rotational constants (GHz): 2.105, 0.648, 0.526